## Effects of one substituent (computed, isolated molecules, 298.15 K, ±0.6 kcal/mol)

### Bond dissociation enthalpy

substituent: molecule; product; bond dissociation enthalpy (kcal/mol)
isopropyl: CC(C)c1ccc(C(C)(C)C)cc1; CC(C)c1c[c]c(C(C)(C)C)cc1 + [H]; 111.0
methylthio: CSc1ccc(C(C)(C)C)cc1; CSc1c[c]c(C(C)(C)C)cc1 + [H]; 111.1
amino: CC(C)(C)c1ccc(N)cc1; CC(C)(C)c1[c]cc(N)cc1 + [H]; 111.1
methyl: Cc1ccc(C(C)(C)C)cc1; Cc1c[c]c(C(C)(C)C)cc1 + [H]; 111.1
H: tert-butylbenzene (CC(C)(C)c1ccccc1); CC(C)(C)c1[c]cccc1 + [H]; 111.2
mercapto: CC(C)(C)c1ccc(S)cc1; CC(C)(C)c1[c]cc(S)cc1 + [H]; 111.3
methoxycarbonyl: COC(=O)c1ccc(C(C)(C)C)cc1; COC(=O)c1c[c]c(C(C)(C)C)cc1 + [H]; 111.6
nitroamino: CC(C)(C)c1ccc(N[N+](=O)[O-])cc1; CC(C)(C)c1[c]cc(N[N+](=O)[O-])cc1 + [H]; 111.8

methoxy: COC(CO)NC(=O)c1ccccc1; COC(CO)NC(=O)c1c[c]ccc1 + [H]; 112.8
tert-butyl: CC(C)(C)C(CO)NC(=O)c1ccccc1; CC(C)(C)C(CO)NC(=O)c1c[c]ccc1 + [H]; 113.0
hydroxymethyl: O=C(NC(CO)CO)c1ccccc1; O=C(NC(CO)CO)c1c[c]ccc1 + [H]; 113.0
mercapto: O=C(NC(S)CO)c1ccccc1; O=C(NC(S)CO)c1c[c]ccc1 + [H]; 113.0
ethyl: CCC(CO)NC(=O)c1ccccc1; CCC(CO)NC(=O)c1c[c]ccc1 + [H]; 113.1
ethynyl: C#CC(CO)NC(=O)c1ccccc1; C#CC(CO)NC(=O)c1c[c]ccc1 + [H]; 113.1
methylsulfonyl: CS(=O)(=O)C(CO)NC(=O)c1ccccc1; CS(=O)(=O)C(CO)NC(=O)c1c[c]ccc1 + [H]; 113.2
acetyl: CC(=O)C(CO)NC(=O)c1ccccc1; CC(=O)C(CO)NC(=O)c1c[c]ccc1 + [H]; 113.2

### Deprotonation enthalpy

substituent: molecule; product; deprotonation enthalpy (kcal/mol)
nitro: O=C1CC([N+](=O)[O-])CCN1CO; O=C1[CH-]C([N+](=O)[O-])CCN1CO; 350.1
acetamido: CC(=O)NC1CCN(CO)C(=O)C1; CC(=O)NC1[CH-]C(=O)N(CO)CC1; 356.5
hydroxymethyl: O=C1CC(CO)CCN1CO; O=C1[CH-]C(CO)CCN1CO; 363.5
ethynyl: C#CC1CCN(CO)C(=O)C1; C#CC1[CH-]C(=O)N(CO)CC1; 363.7
amino: NC1CCN(CO)C(=O)C1; NC1[CH-]C(=O)N(CO)CC1; 363.9
benzyl: O=C1CC(Cc2ccccc2)CCN1CO; O=C1[CH-]C(Cc2ccccc2)CCN1CO; 364.8
ethyl: CCC1CCN(CO)C(=O)C1; CCC1[CH-]C(=O)N(CO)CC1; 366.5
methyl: CC1CCN(CO)C(=O)C1; CC1[CH-]C(=O)N(CO)CC1; 367.6